Conformers, calculated (gas phase, atoms numbered as in the SMILES, hydrogens last, from a machine-learned potential, ±0.4 kJ/mol)

**CCc1ccc2nc(C(C)(C)C)[nH]c2c1**

| conformer | shape | relative energy (kJ/mol) |
| --- | --- | --- |
| 1 | C1-C2-C3-C4 78°; N7-C8-C9-C10 -174° | 0.00 |
| 2 | C1-C2-C3-C4 -79°; N7-C8-C9-C10 141° | 0.64 |
| 3 | C1-C2-C3-C4 136°; N7-C8-C9-C10 -114° | 3.97 |

**O=C(O)CC(=O)C(=O)C[C@@H]1CO1**

| conformer | shape | relative energy (kJ/mol) |
| --- | --- | --- |
| 1 | O1-C2-O3-H13 0°; O1-C2-C4-C5 6°; C2-C4-C5-O6 -118°; C4-C5-C7-O8 23°; C5-C7-C9-C10 76° | 0.00 |
| 2 | O1-C2-O3-H13 0°; O1-C2-C4-C5 2°; C2-C4-C5-O6 -118°; C4-C5-C7-O8 28°; C5-C7-C9-C10 178° | 0.72 |
| 3 | O1-C2-O3-H13 0°; O1-C2-C4-C5 5°; C2-C4-C5-O6 -118°; C4-C5-C7-O8 23°; C5-C7-C9-C10 -169° | 1.00 |
| 4 | O1-C2-O3-H13 0°; O1-C2-C4-C5 10°; C2-C4-C5-O6 -118°; C4-C5-C7-O8 17°; C5-C7-C9-C10 -169° | 1.04 |
| 5 | O1-C2-O3-H13 0°; O1-C2-C4-C5 -6°; C2-C4-C5-O6 120°; C4-C5-C7-O8 -23°; C5-C7-C9-C10 178° | 1.24 |

**CC(C)[C@@]1(/N=N/[C@@]2(C)CCNCCS2)CCO[C@@H]1[N+](=O)[O-]**

| conformer | shape | relative energy (kJ/mol) |
| --- | --- | --- |
| 1 | C1-C2-C4-N5 51°; C2-C4-N5-N6 75°; N5-N6-C7-C8 -167°; O17-C18-N19-O20 136° | 0.00 |
| 2 | C1-C2-C4-N5 -73°; C2-C4-N5-N6 115°; N5-N6-C7-C8 154°; O17-C18-N19-O20 146° | 0.66 |
| 3 | C1-C2-C4-N5 54°; C2-C4-N5-N6 58°; N5-N6-C7-C8 -4°; O17-C18-N19-O20 137° | 7.34 |
| 4 | C1-C2-C4-N5 52°; C2-C4-N5-N6 81°; N5-N6-C7-C8 18°; O17-C18-N19-O20 -48° | 13.68 |
| 5 | C1-C2-C4-N5 -61°; C2-C4-N5-N6 118°; N5-N6-C7-C8 178°; O17-C18-N19-O20 137° | 13.68 |

**CC(C)[C@@]1(/N=N/[C@@]2(C)CCNCCS2)CCO[C@H]1[N+](=O)[O-]**

| conformer | shape | relative energy (kJ/mol) |
| --- | --- | --- |
| 1 | C1-C2-C4-N5 -72°; C2-C4-N5-N6 125°; N5-N6-C7-C8 -150°; O17-C18-N19-O20 -143° | 0.00 |
| 2 | C1-C2-C4-N5 -63°; C2-C4-N5-N6 -106°; N5-N6-C7-C8 5°; O17-C18-N19-O20 37° | 0.93 |
| 3 | C1-C2-C4-N5 -71°; C2-C4-N5-N6 133°; N5-N6-C7-C8 141°; O17-C18-N19-O20 -142°; hydrogen bond N11-H···N5 2.23 Å | 4.83 |
| 4 | C1-C2-C4-N5 -169°; C2-C4-N5-N6 126°; N5-N6-C7-C8 145°; O17-C18-N19-O20 -150° | 11.55 |
| 5 | C1-C2-C4-N5 58°; C2-C4-N5-N6 79°; N5-N6-C7-C8 136°; O17-C18-N19-O20 -142° | 13.99 |

**CC(C)[C@@]1(/N=N/[C@]2(C)CCNCCS2)CCO[C@@H]1[N+](=O)[O-]**

| conformer | shape | relative energy (kJ/mol) |
| --- | --- | --- |
| 1 | C1-C2-C4-N5 51°; C2-C4-N5-N6 83°; N5-N6-C7-C8 146°; O17-C18-N19-O20 136° | 0.00 |
| 2 | C1-C2-C4-N5 171°; C2-C4-N5-N6 106°; N5-N6-C7-C8 137°; O17-C18-N19-O20 137° | 0.51 |
| 3 | C1-C2-C4-N5 50°; C2-C4-N5-N6 84°; N5-N6-C7-C8 -5°; O17-C18-N19-O20 132° | 2.83 |
| 4 | C1-C2-C4-N5 -77°; C2-C4-N5-N6 105°; N5-N6-C7-C8 -4°; O17-C18-N19-O20 141° | 8.46 |
| 5 | C1-C2-C4-N5 52°; C2-C4-N5-N6 80°; N5-N6-C7-C8 108°; O17-C18-N19-O20 132° | 12.12 |

**CS(=O)(=O)CNS(=O)(=O)CCl**

| conformer | shape | relative energy (kJ/mol) |
| --- | --- | --- |
| 1 | C1-S2-C5-N6 71°; S2-C5-N6-S7 -105°; C5-N6-S7-O8 146°; N6-S7-C10-Cl11 58° | 0.00 |
| 2 | C1-S2-C5-N6 -67°; S2-C5-N6-S7 99°; C5-N6-S7-O8 1°; N6-S7-C10-Cl11 60° | 3.71 |
| 3 | C1-S2-C5-N6 65°; S2-C5-N6-S7 -132°; C5-N6-S7-O8 39°; N6-S7-C10-Cl11 -56° | 4.65 |
| 4 | C1-S2-C5-N6 -69°; S2-C5-N6-S7 163°; C5-N6-S7-O8 143°; N6-S7-C10-Cl11 59° | 7.23 |

19
CS(=O)(=O)CNS(=O)(=O)CCl conformer 1, 0.00 kJ/mol
C 1.017 -1.940 1.233
S -0.725 -1.887 0.970
O -1.028 -2.654 -0.206
O -1.393 -2.152 2.208
C -1.079 -0.180 0.549
N -0.578 0.158 -0.758
S 0.752 1.066 -0.965
O 1.419 0.591 -2.131
O 1.412 1.194 0.292
C 0.117 2.670 -1.410
Cl -0.962 3.314 -0.176
H 1.277 -1.273 2.050
H 1.232 -2.974 1.494
H 1.533 -1.664 0.319
H -2.167 -0.119 0.590
H -0.646 0.472 1.303
H -0.738 -0.516 -1.495
H 0.977 3.324 -1.521
H -0.420 2.567 -2.348

19
CS(=O)(=O)CNS(=O)(=O)CCl conformer 2, 3.71 kJ/mol
C 0.568 -1.600 1.776
S 0.405 -2.220 0.134
O -0.939 -2.697 -0.035
O 1.523 -3.062 -0.164
C 0.552 -0.777 -0.923
N -0.558 0.125 -0.758
S -0.456 1.447 0.187
O 0.867 1.497 0.726
O -1.612 1.496 1.013
C -0.536 2.808 -0.960
Cl -2.030 2.809 -1.884
H 0.526 -2.480 2.415
H 1.524 -1.094 1.877
H -0.260 -0.932 1.998
H 1.490 -0.272 -0.708
H 0.575 -1.196 -1.929
H -1.478 -0.294 -0.774
H -0.474 3.712 -0.359
H 0.313 2.729 -1.631

19
CS(=O)(=O)CNS(=O)(=O)CCl conformer 3, 4.65 kJ/mol
C -0.408 0.080 2.629
S -0.538 1.504 1.600
O 0.300 2.543 2.118
O -1.924 1.749 1.328
C 0.202 0.978 0.055
N -0.583 -0.070 -0.541
S 0.089 -1.432 -1.104
O 1.130 -1.797 -0.198
O -0.978 -2.304 -1.441
C 0.945 -0.980 -2.605
Cl -0.130 -0.206 -3.764
H 0.641 -0.163 2.769
H -0.950 -0.742 2.171
H -0.866 0.363 3.574
H 1.206 0.618 0.269
H 0.249 1.886 -0.549
H -1.476 0.173 -0.942
H 1.342 -1.899 -3.026
H 1.750 -0.299 -2.343

19
CS(=O)(=O)CNS(=O)(=O)CCl conformer 4, 7.23 kJ/mol
C 0.809 -2.169 0.630
S 1.880 -0.790 0.867
O 2.430 -0.850 2.186
O 2.734 -0.679 -0.281
C 0.796 0.629 0.822
N 0.300 0.795 -0.528
S -1.013 1.722 -0.812
O -0.793 2.408 -2.041
O -1.371 2.391 0.392
C -2.291 0.534 -1.177
Cl -2.559 -0.586 0.158
H 0.134 -2.245 1.477
H 0.267 -2.044 -0.303
H 1.463 -3.037 0.581
H -0.026 0.477 1.516
H 1.417 1.455 1.173
H 1.013 0.904 -1.238
H -1.992 -0.019 -2.062
H -3.198 1.103 -1.359